Geometry, computed (isolated molecules, Å, at the energy minimum)

24
C8H13NO2
H 3.1334 -0.7167 -0.7954
H 0.8243 -2.0634 0.7474
H 1.8788 0.9597 1.0608
H 0.4361 2.6526 0.1522
H -1.1084 -0.5609 -1.3457
C -0.8275 -0.1767 -0.3682
H -4.3845 1.0733 0.1032
C -2.5825 1.3805 0.4858
O -2.8212 1.6766 1.6272
H 0.5239 0.1668 1.8878
N 0.6180 -0.1542 -0.2035
C 1.5588 -2.1764 -1.3423
O -3.5540 1.0344 -0.3877
C 0.8285 0.6905 0.9682
C -1.2256 1.2976 -0.1553
H -0.4782 2.3130 1.6271
H -1.3032 -0.8082 0.4007
C 1.1917 -1.4568 -0.0813
C 2.6340 -1.6093 -0.4514
H 1.4328 -3.2476 -1.3716
H -1.2856 1.7937 -1.1221
H 3.2385 -2.2946 0.1221
C -0.0909 1.8806 0.7081
H 1.3628 -1.6546 -2.2664
SMILES: O=C(O)[C@H]1CCN(C2CC2)C1